Bond strengths (computed, gas phase, 298.15 K, from a machine-learned potential, ±0.6 kcal/mol)

COCNc1cccc(C(=O)O)c1:

{"bond": "C-N", "radicals_formed": "[CH2]OC + [NH]c1cccc(C(=O)O)c1", "bond_dissociation_enthalpy_kcal_per_mol": 75.4}
{"bond": "C-O", "radicals_formed": "C[O] (methoxy radical) + [CH2]Nc1cccc(C(=O)O)c1", "bond_dissociation_enthalpy_kcal_per_mol": 81.1}
{"bond": "C-O", "radicals_formed": "[CH3] (methyl radical) + [O]CNc1cccc(C(=O)O)c1", "bond_dissociation_enthalpy_kcal_per_mol": 84.9}
{"bond": "N-H", "radicals_formed": "COC[N]c1cccc(C(=O)O)c1 + [H] (hydrogen atom)", "bond_dissociation_enthalpy_kcal_per_mol": 91.4}
{"bond": "C-H", "radicals_formed": "CO[CH]Nc1cccc(C(=O)O)c1 + [H] (hydrogen atom)", "bond_dissociation_enthalpy_kcal_per_mol": 93.8}
{"bond": "C-H", "radicals_formed": "[CH2]OCNc1cccc(C(=O)O)c1 + [H] (hydrogen atom)", "bond_dissociation_enthalpy_kcal_per_mol": 96.9}
{"bond": "C-N", "radicals_formed": "COC[NH] + O=C(O)c1c[c]ccc1", "bond_dissociation_enthalpy_kcal_per_mol": 102.5}
{"bond": "C-C", "radicals_formed": "COCNc1c[c]ccc1 + O=[C]O", "bond_dissociation_enthalpy_kcal_per_mol": 107.1}
{"bond": "O-H", "radicals_formed": "COCNc1cccc(C([O])=O)c1 + [H] (hydrogen atom)", "bond_dissociation_enthalpy_kcal_per_mol": 109.2}
{"bond": "C-O", "radicals_formed": "COCNc1cccc([C]=O)c1 + [OH] (hydroxyl radical)", "bond_dissociation_enthalpy_kcal_per_mol": 109.5}
{"bond": "C-H", "radicals_formed": "COCNc1c[c]cc(C(=O)O)c1 + [H] (hydrogen atom)", "bond_dissociation_enthalpy_kcal_per_mol": 112.7}
{"bond": "C-H", "radicals_formed": "COCNc1[c]ccc(C(=O)O)c1 + [H] (hydrogen atom)", "bond_dissociation_enthalpy_kcal_per_mol": 113.3}
{"bond": "C-H", "radicals_formed": "COCNc1[c]c(C(=O)O)ccc1 + [H] (hydrogen atom)", "bond_dissociation_enthalpy_kcal_per_mol": 114.4}
{"bond": "C-H", "radicals_formed": "COCNc1cc[c]c(C(=O)O)c1 + [H] (hydrogen atom)", "bond_dissociation_enthalpy_kcal_per_mol": 114.8}

O=C1CC(C2CC2)CCN1C(F)(F)F:

{"bond": "C-H", "radicals_formed": "O=C1[CH]C(C2CC2)CCN1C(F)(F)F + [H] (hydrogen atom)", "bond_dissociation_enthalpy_kcal_per_mol": 93.6}
{"bond": "C-H", "radicals_formed": "O=C1CC(C2CC2)C[CH]N1C(F)(F)F + [H] (hydrogen atom)", "bond_dissociation_enthalpy_kcal_per_mol": 93.8}
{"bond": "C-H", "radicals_formed": "O=C1C[C](C2CC2)CCN1C(F)(F)F + [H] (hydrogen atom)", "bond_dissociation_enthalpy_kcal_per_mol": 96.3}
{"bond": "C-N", "radicals_formed": "O=C1CC(C2CC2)CC[N]1 + F[C](F)F", "bond_dissociation_enthalpy_kcal_per_mol": 98.9}
{"bond": "C-C", "radicals_formed": "O=C1C[CH]CCN1C(F)(F)F + [CH]1CC1", "bond_dissociation_enthalpy_kcal_per_mol": 98.9}
{"bond": "C-H", "radicals_formed": "O=C1CC(C2CC2)[CH]CN1C(F)(F)F + [H] (hydrogen atom)", "bond_dissociation_enthalpy_kcal_per_mol": 100.3}
{"bond": "C-H", "radicals_formed": "O=C1CC([C]2CC2)CCN1C(F)(F)F + [H] (hydrogen atom)", "bond_dissociation_enthalpy_kcal_per_mol": 106.8}
{"bond": "C-H", "radicals_formed": "O=C1CC(C2[CH]C2)CCN1C(F)(F)F + [H] (hydrogen atom)", "bond_dissociation_enthalpy_kcal_per_mol": 109.1}
{"bond": "C-F", "radicals_formed": "O=C1CC(C2CC2)CCN1[C](F)F + [F] (fluorine atom)", "bond_dissociation_enthalpy_kcal_per_mol": 124.4}

O=C(O)c1nc2ccc(Cl)cc2[nH]1:

{"bond": "C-Cl", "radicals_formed": "O=C(O)c1nc2cc[c]cc2[nH]1 + [Cl] (chlorine atom)", "bond_dissociation_enthalpy_kcal_per_mol": 96.6}
{"bond": "N-H", "radicals_formed": "O=C(O)C1=Nc2ccc(Cl)cc2[N]1 + [H] (hydrogen atom)", "bond_dissociation_enthalpy_kcal_per_mol": 105.6}
{"bond": "C-C", "radicals_formed": "O=[C]O + Clc1ccc2n[c][nH]c2c1", "bond_dissociation_enthalpy_kcal_per_mol": 111.1}
{"bond": "C-O", "radicals_formed": "O=[C]c1nc2ccc(Cl)cc2[nH]1 + [OH] (hydroxyl radical)", "bond_dissociation_enthalpy_kcal_per_mol": 112.9}
{"bond": "O-H", "radicals_formed": "[O]C(=O)c1nc2ccc(Cl)cc2[nH]1 + [H] (hydrogen atom)", "bond_dissociation_enthalpy_kcal_per_mol": 114.3}
{"bond": "C-H", "radicals_formed": "O=C(O)c1nc2c[c]c(Cl)cc2[nH]1 + [H] (hydrogen atom)", "bond_dissociation_enthalpy_kcal_per_mol": 115.0}
{"bond": "C-H", "radicals_formed": "O=C(O)c1nc2[c]cc(Cl)cc2[nH]1 + [H] (hydrogen atom)", "bond_dissociation_enthalpy_kcal_per_mol": 115.2}
{"bond": "C-H", "radicals_formed": "O=C(O)c1nc2ccc(Cl)[c]c2[nH]1 + [H] (hydrogen atom)", "bond_dissociation_enthalpy_kcal_per_mol": 115.9}

CCc1cccnc1C(=O)OC:

{"bond": "C-C", "radicals_formed": "[CH3] (methyl radical) + [CH2]c1cccnc1C(=O)OC", "bond_dissociation_enthalpy_kcal_per_mol": 78.5}
{"bond": "C-O", "radicals_formed": "CCc1cccnc1C([O])=O + [CH3] (methyl radical)", "bond_dissociation_enthalpy_kcal_per_mol": 86.3}
{"bond": "C-H", "radicals_formed": "C[CH]c1cccnc1C(=O)OC + [H] (hydrogen atom)", "bond_dissociation_enthalpy_kcal_per_mol": 88.4}
{"bond": "C-C", "radicals_formed": "CCc1[c]nccc1 + CO[C]=O", "bond_dissociation_enthalpy_kcal_per_mol": 98.1}
{"bond": "C-H", "radicals_formed": "[CH2]OC(=O)c1ncccc1CC + [H] (hydrogen atom)", "bond_dissociation_enthalpy_kcal_per_mol": 99.1}
{"bond": "C-O", "radicals_formed": "CCc1cccnc1[C]=O + C[O] (methoxy radical)", "bond_dissociation_enthalpy_kcal_per_mol": 99.1}
{"bond": "C-H", "radicals_formed": "[CH2]Cc1cccnc1C(=O)OC + [H] (hydrogen atom)", "bond_dissociation_enthalpy_kcal_per_mol": 102.1}
{"bond": "C-C", "radicals_formed": "[CH2]C (ethyl radical) + COC(=O)c1[c]cccn1", "bond_dissociation_enthalpy_kcal_per_mol": 102.9}
{"bond": "C-H", "radicals_formed": "CCc1cc[c]nc1C(=O)OC + [H] (hydrogen atom)", "bond_dissociation_enthalpy_kcal_per_mol": 107.4}
{"bond": "C-H", "radicals_formed": "CCc1[c]ccnc1C(=O)OC + [H] (hydrogen atom)", "bond_dissociation_enthalpy_kcal_per_mol": 112.2}
{"bond": "C-H", "radicals_formed": "CCc1c[c]cnc1C(=O)OC + [H] (hydrogen atom)", "bond_dissociation_enthalpy_kcal_per_mol": 113.1}

C=CCC=Cc1cccc(OC(C)=O)c1:

{"bond": "C-H", "radicals_formed": "C=C[CH]C=Cc1cccc(OC(C)=O)c1 + [H] (hydrogen atom)", "bond_dissociation_enthalpy_kcal_per_mol": 72.3}
{"bond": "C-O", "radicals_formed": "C=CCC=Cc1cccc([O])c1 + C[C]=O (acetyl radical)", "bond_dissociation_enthalpy_kcal_per_mol": 76.4}
{"bond": "C-C", "radicals_formed": "[CH]=C (vinyl radical) + [CH2]C=Cc1cccc(OC(C)=O)c1", "bond_dissociation_enthalpy_kcal_per_mol": 81.4}
{"bond": "C-C", "radicals_formed": "[CH2]C=C (allyl radical) + [CH]=Cc1cccc(OC(C)=O)c1", "bond_dissociation_enthalpy_kcal_per_mol": 86.4}
{"bond": "C-C", "radicals_formed": "C=CCC=Cc1cccc(O[C]=O)c1 + [CH3] (methyl radical)", "bond_dissociation_enthalpy_kcal_per_mol": 92.9}
{"bond": "C-H", "radicals_formed": "[CH2]C(=O)Oc1cccc(C=CCC=C)c1 + [H] (hydrogen atom)", "bond_dissociation_enthalpy_kcal_per_mol": 98.5}
{"bond": "C-O", "radicals_formed": "C=CCC=Cc1c[c]ccc1 + CC([O])=O", "bond_dissociation_enthalpy_kcal_per_mol": 99.9}
{"bond": "C-H", "radicals_formed": "C=CCC=[C]c1cccc(OC(C)=O)c1 + [H] (hydrogen atom)", "bond_dissociation_enthalpy_kcal_per_mol": 104.4}
{"bond": "C-H", "radicals_formed": "C=CC[C]=Cc1cccc(OC(C)=O)c1 + [H] (hydrogen atom)", "bond_dissociation_enthalpy_kcal_per_mol": 108.1}
{"bond": "C-H", "radicals_formed": "C=[C]CC=Cc1cccc(OC(C)=O)c1 + [H] (hydrogen atom)", "bond_dissociation_enthalpy_kcal_per_mol": 108.1}
{"bond": "C-H", "radicals_formed": "[CH]=CCC=Cc1cccc(OC(C)=O)c1 + [H] (hydrogen atom)", "bond_dissociation_enthalpy_kcal_per_mol": 111.2}
{"bond": "C-H", "radicals_formed": "C=CCC=Cc1c[c]cc(OC(C)=O)c1 + [H] (hydrogen atom)", "bond_dissociation_enthalpy_kcal_per_mol": 112.9}
{"bond": "C-H", "radicals_formed": "C=CCC=Cc1[c]ccc(OC(C)=O)c1 + [H] (hydrogen atom)", "bond_dissociation_enthalpy_kcal_per_mol": 113.6}
{"bond": "C-H", "radicals_formed": "C=CCC=Cc1cc[c]c(OC(C)=O)c1 + [H] (hydrogen atom)", "bond_dissociation_enthalpy_kcal_per_mol": 114.1}
{"bond": "C-H", "radicals_formed": "C=CCC=Cc1[c]c(OC(C)=O)ccc1 + [H] (hydrogen atom)", "bond_dissociation_enthalpy_kcal_per_mol": 114.2}
{"bond": "C-C", "radicals_formed": "[CH]=CCC=C + CC(=O)Oc1c[c]ccc1", "bond_dissociation_enthalpy_kcal_per_mol": 117.1}

CC(C)(C)C1CC(S)CCC1=O:

{"bond": "C-S", "radicals_formed": "CC(C)(C)C1C[CH]CCC1=O + [SH] (sulfanyl radical)", "bond_dissociation_enthalpy_kcal_per_mol": 74.6}
{"bond": "C-C", "radicals_formed": "C[C](C)C (tert-butyl radical) + O=C1[CH]CC(S)CC1", "bond_dissociation_enthalpy_kcal_per_mol": 75.7}
{"bond": "C-C", "radicals_formed": "[CH3] (methyl radical) + C[C](C)C1CC(S)CCC1=O", "bond_dissociation_enthalpy_kcal_per_mol": 84.9}
{"bond": "S-H", "radicals_formed": "CC(C)(C)C1CC([S])CCC1=O + [H] (hydrogen atom)", "bond_dissociation_enthalpy_kcal_per_mol": 87.6}
{"bond": "C-H", "radicals_formed": "CC(C)(C)[C]1CC(S)CCC1=O + [H] (hydrogen atom)", "bond_dissociation_enthalpy_kcal_per_mol": 89.2}
{"bond": "C-H", "radicals_formed": "CC(C)(C)C1CC(S)C[CH]C1=O + [H] (hydrogen atom)", "bond_dissociation_enthalpy_kcal_per_mol": 92.4}
{"bond": "C-H", "radicals_formed": "CC(C)(C)C1C[C](S)CCC1=O + [H] (hydrogen atom)", "bond_dissociation_enthalpy_kcal_per_mol": 93.4}
{"bond": "C-H", "radicals_formed": "CC(C)(C)C1CC(S)[CH]CC1=O + [H] (hydrogen atom)", "bond_dissociation_enthalpy_kcal_per_mol": 97.9}
{"bond": "C-H", "radicals_formed": "CC(C)(C)C1[CH]C(S)CCC1=O + [H] (hydrogen atom)", "bond_dissociation_enthalpy_kcal_per_mol": 98.0}
{"bond": "C-H", "radicals_formed": "[CH2]C(C)(C)C1CC(S)CCC1=O + [H] (hydrogen atom)", "bond_dissociation_enthalpy_kcal_per_mol": 102.2}

CCS(=O)(=O)NCC(C)C:

{"bond": "C-S", "radicals_formed": "[CH2]C (ethyl radical) + CC(C)CN[S](=O)=O", "bond_dissociation_enthalpy_kcal_per_mol": 74.1}
{"bond": "N-S", "radicals_formed": "CC[S](=O)=O + CC(C)C[NH]", "bond_dissociation_enthalpy_kcal_per_mol": 74.8}
{"bond": "C-C", "radicals_formed": "[CH2]NS(=O)(=O)CC + C[CH]C (isopropyl radical)", "bond_dissociation_enthalpy_kcal_per_mol": 84.0}
{"bond": "C-N", "radicals_formed": "CCS([NH])(=O)=O + [CH2]C(C)C", "bond_dissociation_enthalpy_kcal_per_mol": 89.0}
{"bond": "C-C", "radicals_formed": "C[CH]CNS(=O)(=O)CC + [CH3] (methyl radical)", "bond_dissociation_enthalpy_kcal_per_mol": 89.4}
{"bond": "C-C", "radicals_formed": "[CH3] (methyl radical) + [CH2]S(=O)(=O)NCC(C)C", "bond_dissociation_enthalpy_kcal_per_mol": 92.8}
{"bond": "C-H", "radicals_formed": "CCS(=O)(=O)N[CH]C(C)C + [H] (hydrogen atom)", "bond_dissociation_enthalpy_kcal_per_mol": 95.5}
{"bond": "C-H", "radicals_formed": "CCS(=O)(=O)NC[C](C)C + [H] (hydrogen atom)", "bond_dissociation_enthalpy_kcal_per_mol": 97.7}
{"bond": "N-H", "radicals_formed": "CCS(=O)(=O)[N]CC(C)C + [H] (hydrogen atom)", "bond_dissociation_enthalpy_kcal_per_mol": 99.6}
{"bond": "C-H", "radicals_formed": "C[CH]S(=O)(=O)NCC(C)C + [H] (hydrogen atom)", "bond_dissociation_enthalpy_kcal_per_mol": 100.0}
{"bond": "C-H", "radicals_formed": "[CH2]CS(=O)(=O)NCC(C)C + [H] (hydrogen atom)", "bond_dissociation_enthalpy_kcal_per_mol": 101.4}
{"bond": "C-H", "radicals_formed": "[CH2]C(C)CNS(=O)(=O)CC + [H] (hydrogen atom)", "bond_dissociation_enthalpy_kcal_per_mol": 101.5}

CSC(CCNC(C)=O)CN(C)C:

{"bond": "C-S", "radicals_formed": "C[S] + CC(=O)NCC[CH]CN(C)C", "bond_dissociation_enthalpy_kcal_per_mol": 69.0}
{"bond": "C-S", "radicals_formed": "[CH3] (methyl radical) + CC(=O)NCCC([S])CN(C)C", "bond_dissociation_enthalpy_kcal_per_mol": 72.9}
{"bond": "C-C", "radicals_formed": "CS[CH]CCNC(C)=O + [CH2]N(C)C", "bond_dissociation_enthalpy_kcal_per_mol": 73.1}
{"bond": "C-N", "radicals_formed": "C[N]CC(CCNC(C)=O)SC + [CH3] (methyl radical)", "bond_dissociation_enthalpy_kcal_per_mol": 78.1}
{"bond": "C-N", "radicals_formed": "[CH2]C(CCNC(C)=O)SC + C[N]C", "bond_dissociation_enthalpy_kcal_per_mol": 78.2}
{"bond": "C-C", "radicals_formed": "CS[CH]CN(C)C + [CH2]CNC(C)=O", "bond_dissociation_enthalpy_kcal_per_mol": 82.7}
{"bond": "C-C", "radicals_formed": "[CH2]C(CN(C)C)SC + [CH2]NC(C)=O", "bond_dissociation_enthalpy_kcal_per_mol": 83.9}
{"bond": "C-C", "radicals_formed": "CSC(CCN[C]=O)CN(C)C + [CH3] (methyl radical)", "bond_dissociation_enthalpy_kcal_per_mol": 87.0}
{"bond": "C-H", "radicals_formed": "CS[C](CCNC(C)=O)CN(C)C + [H] (hydrogen atom)", "bond_dissociation_enthalpy_kcal_per_mol": 89.2}
{"bond": "C-H", "radicals_formed": "CSC([CH]N(C)C)CCNC(C)=O + [H] (hydrogen atom)", "bond_dissociation_enthalpy_kcal_per_mol": 89.5}
{"bond": "C-H", "radicals_formed": "CSC(C[CH]NC(C)=O)CN(C)C + [H] (hydrogen atom)", "bond_dissociation_enthalpy_kcal_per_mol": 92.3}
{"bond": "C-H", "radicals_formed": "[CH2]N(C)CC(CCNC(C)=O)SC + [H] (hydrogen atom)", "bond_dissociation_enthalpy_kcal_per_mol": 92.4}
{"bond": "C-H", "radicals_formed": "[CH2]SC(CCNC(C)=O)CN(C)C + [H] (hydrogen atom)", "bond_dissociation_enthalpy_kcal_per_mol": 93.2}
{"bond": "C-N", "radicals_formed": "[CH2]CC(CN(C)C)SC + CC([NH])=O", "bond_dissociation_enthalpy_kcal_per_mol": 96.6}
{"bond": "C-H", "radicals_formed": "CSC([CH]CNC(C)=O)CN(C)C + [H] (hydrogen atom)", "bond_dissociation_enthalpy_kcal_per_mol": 97.7}
{"bond": "C-N", "radicals_formed": "CSC(CC[NH])CN(C)C + C[C]=O (acetyl radical)", "bond_dissociation_enthalpy_kcal_per_mol": 98.3}
{"bond": "C-H", "radicals_formed": "[CH2]C(=O)NCCC(CN(C)C)SC + [H] (hydrogen atom)", "bond_dissociation_enthalpy_kcal_per_mol": 98.3}
{"bond": "N-H", "radicals_formed": "CSC(CC[N]C(C)=O)CN(C)C + [H] (hydrogen atom)", "bond_dissociation_enthalpy_kcal_per_mol": 106.9}